Calculated conformers (isolated molecules, atoms numbered as in the SMILES, hydrogens last, ±0.1 kcal/mol)

NC(=O)[C@@H]1C[C@@H](N)S[C@H]1OC(F)(F)F

conformer,shape,energy above the lowest (kcal/mol)
1,H15-N1-C2-O3 -168°; N1-C2-C4-C5 -175°; C5-C6-N7-H21 67°; S8-C9-O10-C11 -140°; C9-O10-C11-F12 -175°,0.00
2,H15-N1-C2-O3 9°; N1-C2-C4-C5 -161°; C5-C6-N7-H21 -177°; S8-C9-O10-C11 -87°; C9-O10-C11-F12 176°,0.54
3,H15-N1-C2-O3 8°; N1-C2-C4-C5 -165°; C5-C6-N7-H21 165°; S8-C9-O10-C11 -88°; C9-O10-C11-F12 -65°,1.06
4,H15-N1-C2-O3 8°; N1-C2-C4-C5 -98°; C5-C6-N7-H21 -177°; S8-C9-O10-C11 -148°; C9-O10-C11-F12 -178°,1.41
5,H15-N1-C2-O3 8°; N1-C2-C4-C5 -31°; C5-C6-N7-H21 -174°; S8-C9-O10-C11 -139°; C9-O10-C11-F12 -58°,1.59

NC(=O)[C@@H]1C[C@H](N)S[C@@H]1OC(F)(F)F

conformer,shape,energy above the lowest (kcal/mol)
1,H15-N1-C2-O3 -8°; N1-C2-C4-C5 -2°; C5-C6-N7-H21 172°; S8-C9-O10-C11 93°; C9-O10-C11-F12 -176°,0.00
2,H15-N1-C2-O3 12°; N1-C2-C4-C5 168°; C5-C6-N7-H21 -64°; S8-C9-O10-C11 93°; C9-O10-C11-F12 -177°,0.10
3,H15-N1-C2-O3 -11°; N1-C2-C4-C5 44°; C5-C6-N7-H21 -67°; S8-C9-O10-C11 96°; C9-O10-C11-F12 -177°,0.32
4,H15-N1-C2-O3 11°; N1-C2-C4-C5 164°; C5-C6-N7-H21 70°; S8-C9-O10-C11 93°; C9-O10-C11-F12 -176°,1.96

NC(=O)[C@@H]1C[C@@H](NC(=O)n2nc3c(c2NO)NCO3)NCS1

conformer,shape,energy above the lowest (kcal/mol)
1,H23-N1-C2-O3 2°; N1-C2-C4-C5 160°; C5-C6-N7-C8 71°; C6-N7-C8-O9 -4°; N7-C8-N10-N11 -6°; C2 on C4 axial; N7 on C6 equatorial; hydrogen bond N15-H···O9 2.03 Å; hydrogen bond N20-H···O9 2.27 Å,0.00
2,H23-N1-C2-O3 2°; N1-C2-C4-C5 156°; C5-C6-N7-C8 -168°; C6-N7-C8-O9 2°; N7-C8-N10-N11 5°; C2 on C4 axial; N7 on C6 equatorial; hydrogen bond N15-H···O9 1.99 Å,2.38
3,H23-N1-C2-O3 -176°; N1-C2-C4-C5 5°; C5-C6-N7-C8 -76°; C6-N7-C8-O9 1°; N7-C8-N10-N11 4°; hydrogen bond N1-H···O9 2.04 Å; hydrogen bond N15-H···O9 2.05 Å,4.21
4,H23-N1-C2-O3 172°; N1-C2-C4-C5 83°; C5-C6-N7-C8 -173°; C6-N7-C8-O9 -4°; N7-C8-N10-N11 4°; hydrogen bond N1-H···N20 2.16 Å; hydrogen bond N15-H···O9 2.04 Å,4.46

NC(=O)[C@@H]1C[C@@H](NO)CCO1

conformer,shape,energy above the lowest (kcal/mol)
1,H12-N1-C2-O3 -2°; N1-C2-C4-C5 121°; C5-C6-N7-O8 -72°; C6-N7-O8-H19 122°; C2 on C4 equatorial; N7 on C6 axial,0.00
2,H12-N1-C2-O3 -178°; N1-C2-C4-C5 119°; C5-C6-N7-O8 176°; C6-N7-O8-H19 124°; C2 on C4 equatorial; N7 on C6 axial,1.58
3,H12-N1-C2-O3 1°; N1-C2-C4-C5 158°; C5-C6-N7-O8 53°; C6-N7-O8-H19 125°; C2 on C4 axial; N7 on C6 equatorial,1.59
4,H12-N1-C2-O3 0°; N1-C2-C4-C5 157°; C5-C6-N7-O8 177°; C6-N7-O8-H19 124°; C2 on C4 axial; N7 on C6 equatorial,1.65
5,H12-N1-C2-O3 -4°; N1-C2-C4-C5 153°; C5-C6-N7-O8 -74°; C6-N7-O8-H19 124°; C2 on C4 axial; N7 on C6 equatorial,1.87

NC(=O)[C@@H]1C[C@@H](O)[C@H]1B(O)O

conformer,shape,energy above the lowest (kcal/mol)
1,H12-N1-C2-O3 169°; N1-C2-C4-C5 162°; C5-C6-O7-H18 -69°; C6-C8-B9-O10 177°; C8-B9-O10-H20 -176°; hydrogen bond N1-H···O10 2.16 Å; hydrogen bond O11-H···O7 1.92 Å,0.00
2,H12-N1-C2-O3 170°; N1-C2-C4-C5 -169°; C5-C6-O7-H18 -82°; C6-C8-B9-O10 -17°; C8-B9-O10-H20 1°; hydrogen bond O10-H···O7 1.88 Å,0.53
3,H12-N1-C2-O3 -9°; N1-C2-C4-C5 -95°; C5-C6-O7-H18 57°; C6-C8-B9-O10 29°; C8-B9-O10-H20 179°; hydrogen bond O7-H···O10 2.13 Å,3.58
4,H12-N1-C2-O3 -171°; N1-C2-C4-C5 -133°; C5-C6-O7-H18 -157°; C6-C8-B9-O10 172°; C8-B9-O10-H20 3°; hydrogen bond O11-H···O7 1.88 Å,3.96
5,H12-N1-C2-O3 1°; N1-C2-C4-C5 -134°; C5-C6-O7-H18 -179°; C6-C8-B9-O10 92°; C8-B9-O10-H20 -176°,6.91

NC(=O)[C@@H]1C[C@@H](O)N[C@@H](Cl)N1C(=O)O

conformer,shape,energy above the lowest (kcal/mol)
1,H15-N1-C2-O3 -171°; N1-C2-C4-C5 180°; C5-C6-O7-H21 -144°; C9-N11-C12-O13 -180°; N11-C12-O14-H24 -179°; hydrogen bond N1-H···O13 2.02 Å,0.00
2,H15-N1-C2-O3 163°; N1-C2-C4-C5 -59°; C5-C6-O7-H21 64°; C9-N11-C12-O13 -179°; N11-C12-O14-H24 -180°,0.88
3,H15-N1-C2-O3 175°; N1-C2-C4-C5 130°; C5-C6-O7-H21 -79°; C9-N11-C12-O13 169°; N11-C12-O14-H24 180°,2.39
4,H15-N1-C2-O3 167°; N1-C2-C4-C5 -87°; C5-C6-O7-H21 153°; C9-N11-C12-O13 7°; N11-C12-O14-H24 179°,3.38